**Torsional energies of NC(=O)C1C=CNC=C1 (calculated, gas phase, the rest relaxed at each angle, atoms numbered as in the SMILES, hydrogens last, ±0.1 kcal/mol)**

| N1-C2-C4-C5 angle (degrees) | energy (kcal/mol) |
| --- | --- |
| -165 | 2.0 |
| -150 | 1.4 |
| -135 | 0.8 |
| -120 | 0.3 |
| -105 | 0.0 |
| -90 | 0.0 |
| -75 | 0.3 |
| -60 | 0.5 |
| -45 | 0.3 |
| -30 | 0.0 |
| -15 | 0.0 |
| 0 | 0.4 |
| 15 | 0.0 |
| 30 | 0.0 |
| 45 | 0.3 |
| 60 | 0.5 |
| 75 | 0.3 |
| 90 | 0.0 |
| 105 | 0.0 |
| 120 | 0.3 |
| 135 | 0.8 |
| 150 | 1.4 |
| 165 | 2.0 |
| 180 | 2.5 |